Vibrations (calculated, isolated molecules, harmonic)

**CN(c1ccn[nH]1)[C@H]1CC[C@H]2CCCCCC[C@@H]2OC1, C16H27N3O**

Vibrational wavenumbers, cm⁻¹: 28, 36, 38, 68, 96, 117, 143, 186, 212, 225, 242, 254, 267, 276, 287, 306, 322, 336, 343, 375, 411, 422, 450, 466, 478, 507, 524, 535, 564, 596, 669, 689, 713, 732, 764, 780, 794, 814, 838, 860, 885, 889, 922, 930, 942, 956, 965, 979, 1010, 1030, 1041, 1050, 1055, 1064, 1087, 1092, 1117, 1119, 1128, 1142, 1143, 1150, 1156, 1163, 1167, 1186, 1208, 1218, 1228, 1255, 1262, 1269, 1270, 1295, 1303, 1318, 1319, 1325, 1335, 1355, 1363, 1374, 1376, 1379, 1384, 1386, 1393, 1400, 1402, 1413, 1413, 1417, 1437, 1448, 1463, 1483, 1484, 1488, 1492, 1496, 1497, 1502, 1510, 1515, 1522, 1528, 1530, 1618, 2967, 2990, 2998, 3017, 3018, 3020, 3025, 3030, 3033, 3036, 3045, 3055, 3058, 3062, 3070, 3071, 3072, 3076, 3081, 3092, 3094, 3102, 3120, 3148, 3250, 3281, 3693
Zero-point energy: 266.3 kcal/mol
Entropy at 298.15 K (vibrations below 60 cm^-1 counted as 60): 571.8 J/(mol K)
Rotational constants (GHz): 1.010, 0.142, 0.136

**CN(c1ccn[nH]1)[C@H]1CC[C@@H]2CCCCCC[C@@H]2OC1, C16H27N3O**

Vibrational wavenumbers, cm⁻¹: 42, 57, 71, 92, 113, 131, 154, 166, 195, 215, 227, 244, 260, 282, 313, 332, 342, 362, 378, 406, 412, 436, 458, 474, 506, 520, 607, 636, 642, 657, 704, 718, 747, 758, 768, 791, 794, 801, 839, 854, 875, 885, 895, 919, 932, 948, 971, 984, 1008, 1018, 1020, 1036, 1048, 1061, 1070, 1093, 1107, 1116, 1126, 1128, 1144, 1150, 1160, 1162, 1178, 1201, 1208, 1222, 1233, 1248, 1255, 1267, 1270, 1299, 1309, 1318, 1327, 1337, 1342, 1351, 1364, 1376, 1377, 1385, 1388, 1395, 1398, 1403, 1408, 1411, 1415, 1429, 1448, 1452, 1462, 1482, 1486, 1492, 1492, 1496, 1500, 1511, 1512, 1517, 1520, 1523, 1534, 1611, 2913, 2971, 3009, 3013, 3017, 3025, 3026, 3028, 3034, 3038, 3043, 3044, 3049, 3058, 3068, 3069, 3077, 3083, 3088, 3091, 3092, 3101, 3106, 3150, 3249, 3275, 3560
Zero-point energy: 267.0 kcal/mol
Entropy at 298.15 K (vibrations below 60 cm^-1 counted as 60): 559.2 J/(mol K)
Rotational constants (GHz): 0.643, 0.240, 0.193

**N#CC[C@H](Br)CCc1ccc(C(F)(F)F)cc1, C12H11BrF3N**

Vibrational wavenumbers, cm⁻¹: 1, 20, 27, 37, 80, 83, 112, 146, 194, 199, 238, 268, 316, 338, 360, 369, 385, 406, 421, 458, 504, 541, 585, 597, 619, 646, 677, 747, 760, 812, 824, 856, 858, 897, 941, 978, 984, 993, 1030, 1038, 1067, 1091, 1122, 1133, 1171, 1178, 1204, 1207, 1208, 1228, 1236, 1300, 1333, 1337, 1344, 1358, 1359, 1379, 1410, 1450, 1476, 1479, 1497, 1560, 1629, 1669, 2297, 3028, 3054, 3071, 3079, 3106, 3110, 3128, 3177, 3183, 3211, 3212
Zero-point energy: 130.7 kcal/mol
Entropy at 298.15 K (vibrations below 60 cm^-1 counted as 60): 548.3 J/(mol K)
Rotational constants (GHz): 0.578, 0.165, 0.149

**CC(=O)[C@H]1C[C@H]1CC#N, C7H9NO**

Vibrational wavenumbers, cm⁻¹: 37, 66, 128, 138, 206, 236, 332, 369, 377, 401, 539, 594, 633, 764, 791, 859, 903, 933, 969, 982, 1023, 1056, 1081, 1108, 1137, 1160, 1203, 1231, 1274, 1325, 1388, 1420, 1438, 1472, 1475, 1484, 1495, 1756, 2295, 3042, 3073, 3113, 3124, 3148, 3168, 3174, 3188, 3248
Zero-point energy: 92.0 kcal/mol
Entropy at 298.15 K (vibrations below 60 cm^-1 counted as 60): 398.7 J/(mol K)
Rotational constants (GHz): 2.061, 1.448, 1.068

**CCC(=O)Br, C3H5BrO**

Vibrational wavenumbers, cm⁻¹: 75, 206, 213, 302, 364, 477, 687, 787, 925, 1022, 1099, 1110, 1284, 1364, 1424, 1459, 1503, 1510, 1863, 3059, 3062, 3101, 3141, 3144
Zero-point energy: 47.4 kcal/mol
Entropy at 298.15 K (vibrations below 60 cm^-1 counted as 60): 335.9 J/(mol K)
Rotational constants (GHz): 8.498, 1.565, 1.343